## Calculated conformers of Cc1cc[nH]c1NC(=O)N[C@@H]1C[C@]2(C(C)(C)C)CCCCS[C@@H]12 (isolated molecules, atoms numbered as in the SMILES, hydrogens last, from a machine-learned potential, ±0.004 eV)

| conformer | shape | relative energy (eV) |
| --- | --- | --- |
| 1 | N5-C6-N7-C8 4°; C6-N7-C8-O9 0°; N7-C8-N10-C11 -29°; C8-N10-C11-C12 -167°; C12-C13-C14-C15 -67°; hydrogen bond N5-H···O9 2.01 Å | 0.000 |
| 2 | N5-C6-N7-C8 4°; C6-N7-C8-O9 0°; N7-C8-N10-C11 -29°; C8-N10-C11-C12 -166°; C12-C13-C14-C15 -67°; hydrogen bond N5-H···O9 2.01 Å | 0.006 |
| 3 | N5-C6-N7-C8 7°; C6-N7-C8-O9 -2°; N7-C8-N10-C11 172°; C8-N10-C11-C12 57°; C12-C13-C14-C15 174°; hydrogen bond N5-H···O9 2.04 Å | 0.080 |
| 4 | N5-C6-N7-C8 -4°; C6-N7-C8-O9 2°; N7-C8-N10-C11 173°; C8-N10-C11-C12 -82°; C12-C13-C14-C15 174°; hydrogen bond N5-H···O9 2.04 Å | 0.115 |